**Computed isomers (isolated molecules, 298.15 K)**

C15H24N4O3 (±1.3 kJ/mol)

{"isomer": "Oc1cnc(OC[C@]23CC[C@@H](C[C@@H]4CCNCN4)[C@H]2CN3)o1", "enthalpy_above_the_lowest_of_these_kj_per_mol": 0}
{"isomer": "Oc1cnc(OC[C@]23CC[C@@H](C[C@H]4CCNCN4)[C@@H]2CN3)o1", "enthalpy_above_the_lowest_of_these_kj_per_mol": 114}
{"isomer": "Oc1cnc(OC[C@]23CC[C@H](C[C@H]4CCNCN4)[C@@H]2CN3)o1", "enthalpy_above_the_lowest_of_these_kj_per_mol": 139}

C11H9ClO4 (±1.1 kJ/mol)

{"isomer": "O=C(O)C(=O)/C=C/[C@H](O)c1ccc(Cl)cc1", "enthalpy_above_the_lowest_of_these_kj_per_mol": 0}
{"isomer": "O=C(O)C(=O)/C=C\\[C@H](O)c1ccc(Cl)cc1", "enthalpy_above_the_lowest_of_these_kj_per_mol": 6}

C5H9FN2 (±0.8 kJ/mol)

{"isomer": "C=C[C@H](F)N/C=C\\N", "enthalpy_above_the_lowest_of_these_kj_per_mol": 0}
{"isomer": "C=C[C@H](F)N/C=C/N", "enthalpy_above_the_lowest_of_these_kj_per_mol": 11}

C17H30N2O3 (±1.3 kJ/mol)

{"isomer": "CC[C@H]1CC[C@H]2CC[C@@H]3[C@@H](C(=O)OCOC)[C@H](N)C[C@@H]3N[C@@H]21", "enthalpy_above_the_lowest_of_these_kj_per_mol": 0}
{"isomer": "CC[C@H]1CC[C@H]2CC[C@@H]3[C@@H](C(=O)OCOC)[C@H](N)C[C@H]3N[C@@H]21", "enthalpy_above_the_lowest_of_these_kj_per_mol": 7}
{"isomer": "CC[C@H]1CC[C@H]2CC[C@H]3[C@H](C(=O)OCOC)[C@@H](N)C[C@@H]3N[C@@H]21", "enthalpy_above_the_lowest_of_these_kj_per_mol": 8}
{"isomer": "CC[C@H]1CC[C@H]2CC[C@@H]3[C@H](C(=O)OCOC)[C@H](N)C[C@@H]3N[C@@H]21", "enthalpy_above_the_lowest_of_these_kj_per_mol": 10}

C12H13NO4 (±3 kJ/mol)

{"isomer": "COC(=O)COC(=O)/C=C/c1ccc(N)cc1", "enthalpy_above_the_lowest_of_these_kj_per_mol": 0}
{"isomer": "COc1ccc([C@H]2NC(=O)[C@H]2OC(C)=O)cc1", "enthalpy_above_the_lowest_of_these_kj_per_mol": 48}

C6H14OS2 (±1.7 kJ/mol)

{"isomer": "CC(C)(C)CSSCO", "enthalpy_above_the_lowest_of_these_kj_per_mol": 0}
{"isomer": "CC(C)CSSCCO", "enthalpy_above_the_lowest_of_these_kj_per_mol": 8}
{"isomer": "CCCSSCCOC", "enthalpy_above_the_lowest_of_these_kj_per_mol": 57}